Computed bonds broken and formed (gas phase, 298.15 K, bond dissociation enthalpies in kcal/mol, ±0.5 kcal/mol)

CC(=O)C(N)=O + BrBr → CC(=O)C(=O)Br + NBr; broken C-N in CC(=O)C(N)=O 101.5, Br-Br in BrBr 46.0; formed C-Br in CC(=O)C(=O)Br 65.5, N-Br in NBr 52.1; ΔH 147.5 - 117.6 = 29.9 kcal/mol